Calculated geometry and vibrations of N#Cc1ccc([C@@H]2CC[C@H](CC(=O)O)C2=O)cc1, C14H13NO3 (gas phase, Å, at the energy minimum)

Vibrational wavenumbers, cm⁻¹: 32, 42, 50, 56, 98, 109, 134, 151, 160, 207, 249, 269, 286, 327, 391, 408, 462, 495, 513, 534, 548, 560, 584, 594, 643, 654, 664, 691, 738, 763, 777, 844, 850, 860, 867, 886, 924, 963, 973, 990, 999, 1034, 1042, 1078, 1104, 1126, 1134, 1162, 1184, 1201, 1218, 1223, 1229, 1233, 1288, 1301, 1312, 1323, 1328, 1340, 1346, 1359, 1382, 1430, 1448, 1460, 1495, 1510, 1550, 1612, 1662, 1801, 1808, 2279, 3007, 3044, 3061, 3064, 3079, 3104, 3109, 3134, 3181, 3195, 3209, 3211, 3769
Zero-point energy: 6.665 eV
Entropy at 298.15 K (vibrations below 60 cm^-1 counted as 60): 534.3 J/(mol K)
Rotational constants (GHz): 0.939, 0.218, 0.195

31
N#Cc1ccc([C@@H]2CC[C@H](CC(=O)O)C2=O)cc1 C14H13NO3
C 0.62 -0.90 -1.37
C -1.54 2.83 -0.36
H 0.02 -0.03 -1.61
O 1.41 1.58 0.44
N 2.97 -4.20 -4.00
O -2.05 3.95 -0.90
C -1.01 3.07 1.02
C 0.21 -0.45 1.06
H -1.75 3.64 1.59
C 2.52 -3.56 -3.15
C -0.63 1.78 1.73
C -1.74 0.74 1.94
C 0.83 -1.26 -0.04
C -1.33 -0.51 1.14
C 0.48 1.05 0.99
H -1.73 -0.46 0.13
H -0.13 3.71 0.92
H 1.02 -1.38 -3.43
H 0.62 -0.77 2.02
C 1.61 -2.37 0.25
H -2.33 3.73 -1.79
H 1.79 -2.65 1.28
C 1.18 -1.66 -2.40
H -1.67 -1.43 1.60
C 1.95 -2.78 -2.09
H -0.20 2.07 2.70
H -1.84 0.50 2.99
H 2.77 -4.00 -0.54
C 2.17 -3.14 -0.76
O -1.52 1.78 -0.95
H -2.71 1.11 1.60